Relaxed molecules: computed positions (Å); atoms in no particular order

| atom | x (Å) | y (Å) | z (Å) |
| --- | --- | --- | --- |
| N1 | 0.111 | 0.650 | 1.409 |
| O2 | -1.472 | 0.962 | 2.984 |
| H3 | 0.879 | -1.211 | 0.994 |
| S4 | 0.874 | -0.346 | -2.197 |
| C5 | 2.025 | -1.492 | -2.853 |
| C6 | -1.248 | -1.268 | 0.629 |
| C7 | -0.651 | 1.432 | 2.211 |
| H8 | -1.298 | -2.357 | 0.668 |
| H9 | 2.774 | -0.903 | -3.376 |
| H10 | -2.151 | -0.876 | 1.100 |
| H11 | 1.504 | -2.149 | -3.542 |
| H12 | -2.103 | -1.170 | -1.361 |
| H13 | -1.359 | 3.421 | 1.972 |
| O14 | 1.522 | 0.465 | -1.211 |
| C15 | -0.405 | 2.916 | 2.106 |
| H16 | -0.124 | -1.121 | 2.447 |
| C17 | -0.032 | -0.789 | 1.415 |
| O18 | 0.169 | 0.302 | -3.251 |
| H19 | 0.026 | 3.261 | 3.043 |
| C20 | -1.239 | -0.814 | -0.809 |
| H21 | 0.720 | 1.063 | 0.723 |
| H22 | -1.199 | 0.272 | -0.880 |
| H23 | 0.266 | 3.178 | 1.289 |
| H24 | 2.474 | -2.047 | -2.036 |
| O25 | -0.067 | -1.381 | -1.477 |

Bonds of each atom but hydrogen, with their lengths:
N1: C7 1.355, C17 1.446, H21 1.006
O2: C7 1.222
S4: C5 1.752, O14 1.432, O18 1.424, O25 1.573
C5: S4 1.752, H9 1.087, H11 1.085, H24 1.085
C6: H8 1.091, H10 1.091, C17 1.525, C20 1.508
C7: N1 1.355, O2 1.222, C15 1.508
O14: S4 1.432
C15: C7 1.508, H13 1.088, H19 1.088, H23 1.089
C17: N1 1.446, H3 1.089, C6 1.525, H16 1.088
O18: S4 1.424
C20: C6 1.508, H12 1.085, H22 1.089, O25 1.463
O25: S4 1.573, C20 1.463

Double bonds: O2=C7, S4=O14, S4=O18

SMILES: CC(=O)NCCCOS(C)(=O)=O

Atoms in the order of the SMILES: C15, C7, O2, N1, C17, C6, C20, O25, S4, C5, O14, O18


| atom | x (Å) | y (Å) | z (Å) |
| --- | --- | --- | --- |
| H1 | 1.930 | 1.087 | 0.268 |
| H2 | 2.890 | 0.086 | -0.834 |
| O3 | 1.255 | -1.765 | -0.256 |
| C4 | -0.598 | -0.288 | -0.563 |
| H5 | -1.139 | -2.220 | -0.784 |
| C6 | -0.573 | 0.545 | 1.763 |
| C7 | 1.904 | 0.497 | -0.650 |
| H8 | 1.609 | 1.154 | -1.467 |
| H9 | -1.328 | -1.647 | 0.715 |
| C10 | 0.923 | -0.628 | -0.473 |
| H11 | -2.006 | 1.065 | 0.313 |
| H12 | 0.035 | -0.054 | 3.863 |
| N13 | -1.456 | -1.411 | -0.263 |
| C14 | -0.245 | 0.219 | 2.876 |
| C15 | -0.936 | 0.879 | 0.390 |
| N16 | -0.998 | 0.537 | -3.028 |
| C17 | -0.853 | 0.163 | -1.944 |
| H18 | -0.416 | 1.781 | 0.073 |

Bonds of each atom but hydrogen, with their lengths:
O3: C10 1.204
C4: C10 1.561, N13 1.445, C15 1.544, C17 1.475
C6: C14 1.205, C15 1.459
C7: H1 1.092, H2 1.084, H8 1.089, C10 1.503
C10: O3 1.204, C4 1.561, C7 1.503
N13: C4 1.445, H5 1.013, H9 1.014
C14: C6 1.205, H12 1.062
C15: C4 1.544, C6 1.459, H11 1.089, H18 1.088
N16: C17 1.156
C17: C4 1.475, N16 1.156

Double bond: O3=C10
Triple bonds: C6#C14, N16#C17

SMILES: C#CC[C@@](N)(C#N)C(C)=O

Atoms in the order of the SMILES: C14, C6, C15, C4, N13, C17, N16, C10, C7, O3


| atom | x (Å) | y (Å) | z (Å) |
| --- | --- | --- | --- |
| H1 | 3.225 | 1.327 | -0.779 |
| C2 | 1.894 | 0.004 | -0.434 |
| C3 | 1.417 | 0.058 | -1.689 |
| H4 | -1.136 | 1.096 | -2.679 |
| S5 | 0.092 | -0.879 | -2.319 |
| C6 | 0.150 | -0.239 | 1.322 |
| H7 | 1.856 | 0.720 | -2.425 |
| N8 | -2.180 | 0.883 | 2.426 |
| H9 | -3.083 | -0.920 | 2.035 |
| C10 | 1.393 | -0.835 | 0.704 |
| O11 | 2.930 | 0.784 | -0.042 |
| H12 | 1.178 | -1.838 | 0.351 |
| H13 | -1.069 | 2.586 | 2.726 |
| H14 | -2.155 | -0.363 | -2.543 |
| C15 | 0.138 | 1.066 | 1.811 |
| H16 | -1.463 | 0.375 | -1.066 |
| H17 | 2.192 | -0.878 | 1.444 |
| H18 | -1.080 | -1.976 | 1.019 |
| C19 | -1.039 | 1.574 | 2.344 |
| O20 | 0.331 | -1.028 | -3.723 |
| O21 | -0.126 | -2.038 | -1.501 |
| C22 | -1.309 | 0.178 | -2.124 |
| H23 | 1.028 | 1.680 | 1.776 |
| C24 | -1.030 | -0.968 | 1.405 |
| C25 | -2.155 | -0.368 | 1.962 |

Bonds of each atom but hydrogen, with their lengths:
C2: C3 1.344, C10 1.500, O11 1.355
C3: C2 1.344, S5 1.741, H7 1.083
S5: C3 1.741, O20 1.432, O21 1.435, C22 1.766
C6: C10 1.511, C15 1.394, C24 1.390
N8: C19 1.336, C25 1.335
C10: C2 1.500, C6 1.511, H12 1.085, H17 1.090
O11: H1 0.962, C2 1.355
C15: C6 1.394, C19 1.388, H23 1.082
C19: N8 1.336, H13 1.082, C15 1.388
O20: S5 1.432
O21: S5 1.435
C22: H4 1.087, S5 1.766, H14 1.088, H16 1.087
C24: C6 1.390, H18 1.081, C25 1.391
C25: N8 1.335, H9 1.082, C24 1.391

Double bonds: C2=C3, S5=O20, S5=O21
Aromatic bonds: C6:C15, C6:C24, N8:C19, N8:C25, C15:C19, C24:C25

SMILES: CS(=O)(=O)/C=C(/O)Cc1ccncc1

Atoms in the order of the SMILES: C22, S5, O20, O21, C3, C2, O11, C10, C6, C24, C25, N8, C19, C15


| atom | x (Å) | y (Å) | z (Å) |
| --- | --- | --- | --- |
| O1 | 1.019 | -1.543 | -4.061 |
| H2 | 1.484 | 1.945 | 3.950 |
| H3 | -0.656 | 2.026 | -0.827 |
| H4 | -2.244 | 1.857 | 1.135 |
| H5 | -1.578 | -1.358 | -2.242 |
| H6 | 0.382 | -2.992 | -1.502 |
| H7 | 0.711 | 0.346 | 3.916 |
| H8 | -1.650 | -0.850 | -0.217 |
| C9 | 0.969 | -2.103 | -1.744 |
| H10 | -0.275 | 1.822 | 3.961 |
| C11 | -0.714 | 0.278 | 1.420 |
| H12 | 0.867 | -1.410 | -0.909 |
| H13 | 2.007 | -2.384 | -1.883 |
| C14 | -0.878 | 0.995 | -1.076 |
| C15 | 2.070 | 0.421 | 1.358 |
| H16 | 2.002 | -0.553 | 1.846 |
| H17 | 2.978 | 0.921 | 1.694 |
| C18 | 0.637 | 1.377 | 3.566 |
| C19 | 0.423 | -1.493 | -3.009 |
| H20 | -0.639 | -0.658 | 1.963 |
| H21 | -0.320 | 1.327 | -3.053 |
| P22 | 0.617 | 1.479 | 1.732 |
| H23 | 2.147 | 0.279 | 0.281 |
| C24 | -1.353 | 0.157 | 0.039 |
| C25 | -0.696 | 0.602 | -2.342 |
| C26 | -0.916 | -0.782 | -2.889 |
| H27 | -1.352 | -0.727 | -3.885 |
| C28 | -2.110 | 0.785 | 1.176 |
| H29 | -2.935 | 0.233 | 1.602 |

Bonds of each atom but hydrogen, with their lengths:
O1: C19 1.210
C9: H6 1.092, H12 1.090, H13 1.084, C19 1.507
C11: H20 1.085, P22 1.820, C24 1.526, C28 1.505
C14: H3 1.084, C24 1.473, C25 1.338
C15: H16 1.092, H17 1.090, P22 1.836, H23 1.089
C18: H2 1.090, H7 1.091, H10 1.089, P22 1.837
C19: O1 1.210, C9 1.507, C26 1.521
P22: C11 1.820, C15 1.836, C18 1.837
C24: H8 1.081, C11 1.526, C14 1.473, C28 1.503
C25: C14 1.338, H21 1.083, C26 1.504
C26: H5 1.090, C19 1.521, C25 1.504, H27 1.089
C28: H4 1.081, C11 1.505, C24 1.503, H29 1.080

Double bonds: O1=C19, C14=C25

SMILES: CC(=O)C/C=C\[C@@H]1C[C@@H]1P(C)C

Atoms in the order of the SMILES: C9, C19, O1, C26, C25, C14, C24, C28, C11, P22, C18, C15


| atom | x (Å) | y (Å) | z (Å) |
| --- | --- | --- | --- |
| C1 | -1.994 | -0.383 | 1.659 |
| O2 | 0.211 | -0.352 | -3.441 |
| H3 | 0.602 | -3.045 | 0.103 |
| C4 | 0.484 | -2.000 | -1.763 |
| N5 | -0.087 | 4.076 | -0.603 |
| H6 | 0.961 | -2.833 | -2.286 |
| C7 | -1.238 | -1.337 | 0.990 |
| C8 | -0.224 | 1.222 | 1.371 |
| O9 | 1.985 | -0.145 | -2.092 |
| H10 | 1.889 | -1.870 | -0.150 |
| C11 | 0.034 | -1.027 | 0.506 |
| H12 | 1.398 | 2.590 | 1.727 |
| C13 | 0.531 | 0.259 | 0.708 |
| C14 | -1.490 | 0.899 | 1.847 |
| H15 | -0.589 | -2.082 | -1.931 |
| H16 | 0.612 | 0.450 | -3.802 |
| C17 | 0.325 | 2.620 | 1.540 |
| H18 | -0.143 | 3.119 | 2.388 |
| H19 | -2.975 | -0.637 | 2.035 |
| H20 | 1.513 | 0.511 | 0.328 |
| C21 | 0.990 | -0.740 | -2.415 |
| H22 | -2.080 | 1.646 | 2.361 |
| C23 | 0.822 | -2.045 | -0.273 |
| H24 | -1.634 | -2.334 | 0.848 |
| C25 | 0.097 | 3.440 | 0.346 |

Bonds of each atom but hydrogen, with their lengths:
C1: C7 1.389, C14 1.390, H19 1.081
O2: H16 0.967, C21 1.345
C4: H6 1.093, H15 1.089, C21 1.506, C23 1.529
N5: C25 1.157
C7: C1 1.389, C11 1.396, H24 1.082
C8: C13 1.392, C14 1.391, C17 1.511
O9: C21 1.203
C11: C7 1.396, C13 1.393, C23 1.505
C13: C8 1.392, C11 1.393, H20 1.083
C14: C1 1.390, C8 1.391, H22 1.082
C17: C8 1.511, H12 1.090, H18 1.090, C25 1.466
C21: O2 1.345, C4 1.506, O9 1.203
C23: H3 1.091, C4 1.529, H10 1.088, C11 1.505
C25: N5 1.157, C17 1.466

Double bond: O9=C21
Triple bond: N5#C25
Aromatic bonds: C1:C7, C1:C14, C7:C11, C8:C13, C8:C14, C11:C13

SMILES: N#CCc1cccc(CCC(=O)O)c1

Atoms in the order of the SMILES: N5, C25, C17, C8, C14, C1, C7, C11, C23, C4, C21, O9, O2, C13


| atom | x (Å) | y (Å) | z (Å) |
| --- | --- | --- | --- |
| H1 | 1.356 | 0.320 | -3.900 |
| C2 | 0.841 | 0.191 | -2.946 |
| Si3 | -0.972 | -0.368 | 1.612 |
| C4 | 1.647 | -0.770 | -2.083 |
| O5 | 1.688 | 1.396 | 0.138 |
| H6 | -0.140 | -0.241 | -3.156 |
| C7 | 0.482 | 1.455 | 0.028 |
| H8 | 1.620 | 2.019 | -2.097 |
| H9 | -2.419 | -1.252 | 3.407 |
| H10 | -3.003 | 0.317 | 2.858 |
| H11 | -2.748 | -0.543 | -0.104 |
| H12 | -1.375 | 1.970 | 0.924 |
| H13 | 0.321 | -2.371 | 2.257 |
| H14 | 1.282 | -1.325 | 1.208 |
| O15 | -0.155 | 1.523 | -1.152 |
| H16 | 1.777 | -1.708 | -2.621 |
| C17 | 0.662 | 1.567 | -2.340 |
| C18 | 0.565 | -1.332 | 2.031 |
| C19 | -1.870 | -1.132 | 0.167 |
| C20 | -0.473 | 1.410 | 1.166 |
| H21 | -1.232 | -1.199 | -0.714 |
| H22 | 0.121 | 2.218 | -3.022 |
| H23 | -1.608 | 0.221 | 3.933 |
| H24 | 2.827 | 0.374 | -1.089 |
| C25 | -2.106 | -0.257 | 3.088 |
| H26 | 1.065 | -0.907 | 2.902 |
| O27 | 2.938 | -0.283 | -1.786 |
| H28 | 0.012 | 1.847 | 2.037 |
| H29 | -2.205 | -2.141 | 0.416 |
| H30 | 1.099 | -0.999 | -1.163 |

Bonds of each atom but hydrogen, with their lengths:
C2: H1 1.092, C4 1.522, H6 1.092, C17 1.514
Si3: C18 1.862, C19 1.865, C20 1.900, C25 1.865
C4: C2 1.522, H16 1.089, O27 1.411, H30 1.095
O5: C7 1.212
C7: O5 1.212, O15 1.343, C20 1.486
O15: C7 1.343, C17 1.442
C17: C2 1.514, H8 1.087, O15 1.442, H22 1.087
C18: Si3 1.862, H13 1.091, H14 1.092, H26 1.091
C19: Si3 1.865, H11 1.091, H21 1.090, H29 1.092
C20: Si3 1.900, C7 1.486, H12 1.089, H28 1.089
C25: Si3 1.865, H9 1.091, H10 1.089, H23 1.091
O27: C4 1.411, H24 0.964

Double bond: O5=C7

SMILES: C[Si](C)(C)CC(=O)OCCCO

Atoms in the order of the SMILES: C25, Si3, C18, C19, C20, C7, O5, O15, C17, C2, C4, O27